Conformers (calculated, isolated molecules, atoms numbered as in the SMILES, hydrogens last, ±0.4 kJ/mol):

O=C(Oc1nnon1)[C@@H]1CC[C@@H]2SCS[C@]23CCO[C@@H]13

{"conformer": "1", "shape": "O1-C2-O3-C4 6°; C2-O3-C4-N5 71°; O1-C2-C9-C10 31°", "relative_energy_kj_per_mol": 0.00}
{"conformer": "2", "shape": "O1-C2-O3-C4 -1°; C2-O3-C4-N5 -80°; O1-C2-C9-C10 34°", "relative_energy_kj_per_mol": 0.42}
{"conformer": "3", "shape": "O1-C2-O3-C4 -4°; C2-O3-C4-N5 -75°; O1-C2-C9-C10 -111°", "relative_energy_kj_per_mol": 2.64}

O=C(Oc1nnon1)[C@@H]1CC[C@H]2SCS[C@@]23CCO[C@H]13

{"conformer": "1", "shape": "O1-C2-O3-C4 0°; C2-O3-C4-N5 -74°; O1-C2-C9-C10 0°", "relative_energy_kj_per_mol": 0.00}
{"conformer": "2", "shape": "O1-C2-O3-C4 3°; C2-O3-C4-N5 96°; O1-C2-C9-C10 2°", "relative_energy_kj_per_mol": 1.08}
{"conformer": "3", "shape": "O1-C2-O3-C4 1°; C2-O3-C4-N5 79°; O1-C2-C9-C10 0°", "relative_energy_kj_per_mol": 1.12}
{"conformer": "4", "shape": "O1-C2-O3-C4 -8°; C2-O3-C4-N5 -108°; O1-C2-C9-C10 -169°", "relative_energy_kj_per_mol": 10.50}
{"conformer": "5", "shape": "O1-C2-O3-C4 -174°; C2-O3-C4-N5 54°; O1-C2-C9-C10 2°", "relative_energy_kj_per_mol": 13.41}

CS[C@@H]1CC[C@@H](c2ccc(C)cc2)C1=O

{"conformer": "1", "shape": "C1-S2-C3-C4 179°; C5-C6-C7-C8 11°", "relative_energy_kj_per_mol": 0.00}
{"conformer": "2", "shape": "C1-S2-C3-C4 -180°; C5-C6-C7-C8 103°", "relative_energy_kj_per_mol": 2.90}
{"conformer": "3", "shape": "C1-S2-C3-C4 -172°; C5-C6-C7-C8 7°", "relative_energy_kj_per_mol": 4.18}
{"conformer": "4", "shape": "C1-S2-C3-C4 73°; C5-C6-C7-C8 0°", "relative_energy_kj_per_mol": 8.46}
{"conformer": "5", "shape": "C1-S2-C3-C4 -59°; C5-C6-C7-C8 -2°", "relative_energy_kj_per_mol": 11.81}

CS[C@@H]1CC[C@H](c2ccc(C)cc2)C1=O

{"conformer": "1", "shape": "C1-S2-C3-C4 178°; C5-C6-C7-C8 113°", "relative_energy_kj_per_mol": 0.00}
{"conformer": "2", "shape": "C1-S2-C3-C4 179°; C5-C6-C7-C8 178°", "relative_energy_kj_per_mol": 4.65}
{"conformer": "3", "shape": "C1-S2-C3-C4 74°; C5-C6-C7-C8 1°", "relative_energy_kj_per_mol": 10.23}
{"conformer": "4", "shape": "C1-S2-C3-C4 -169°; C5-C6-C7-C8 -96°", "relative_energy_kj_per_mol": 11.20}
{"conformer": "5", "shape": "C1-S2-C3-C4 -173°; C5-C6-C7-C8 4°", "relative_energy_kj_per_mol": 12.32}

CC(=O)c1ccc(CF)s1

{"conformer": "1", "shape": "C1-C2-C4-C5 0°; C6-C7-C8-F9 1°", "relative_energy_kj_per_mol": 0.00}
{"conformer": "2", "shape": "C1-C2-C4-C5 -180°; C6-C7-C8-F9 -103°", "relative_energy_kj_per_mol": 0.02}

CC(=O)/C=N/CC(C)C

{"conformer": "1", "shape": "C1-C2-C4-N5 -1°; C4-N5-C6-C7 120°; N5-C6-C7-C8 -175°", "relative_energy_kj_per_mol": 0.00}
{"conformer": "2", "shape": "C1-C2-C4-N5 0°; C4-N5-C6-C7 122°; N5-C6-C7-C8 62°", "relative_energy_kj_per_mol": 0.58}
{"conformer": "3", "shape": "C1-C2-C4-N5 0°; C4-N5-C6-C7 -180°; N5-C6-C7-C8 62°", "relative_energy_kj_per_mol": 6.60}